# Computed enthalpies of homolysis (gas phase, 298.15 K, some bonds left out, ±0.02 eV)

## FCCCCBr

bond	radicals formed	enthalpy of homolysis (eV)
C-F	[F] + [CH2]CCCBr	4.911
C-H	FC[CH]CCBr + [H]	4.350
C-H	F[CH]CCCBr + [H]	4.323
C-H	FCCC[CH]Br + [H]	4.280
C-H	FCC[CH]CBr + [H]	4.189
C-C	[CH2]F + [CH2]CCBr	4.008
C-C	[CH2]CCF + [CH2]Br	3.912
C-C	[CH2]CF + [CH2]CBr	3.839
C-Br	[CH2]CCCF + [Br]	3.104

## CC(C)c1cc(S(C)(=O)=O)on1

bond	radicals formed	enthalpy of homolysis (eV)
C-H	CC(C)c1[c]c(S(C)(=O)=O)on1 + [H]	5.308
C-C	C[CH]C + CS(=O)(=O)c1c[c]no1	4.728
C-H	[CH2]S(=O)(=O)c1cc(C(C)C)no1 + [H]	4.541
C-H	[CH2]C(C)c1cc(S(C)(=O)=O)on1 + [H]	4.438
C-H	C[C](C)c1cc(S(C)(=O)=O)on1 + [H]	3.806
C-S	CC(C)c1c[c]on1 + C[S](=O)=O	3.565
C-C	[CH3] + C[CH]c1cc(S(C)(=O)=O)on1	3.456
C-S	CC(C)c1cc([S](=O)=O)on1 + [CH3]	3.216

## Nc1nc2ccc(CO)cc2[nH]1

bond	radicals formed	enthalpy of homolysis (eV)
C-H	Nc1nc2[c]cc(CO)cc2[nH]1 + [H]	4.963
C-H	Nc1nc2ccc(CO)[c]c2[nH]1 + [H]	4.943
C-H	Nc1nc2c[c]c(CO)cc2[nH]1 + [H]	4.901
C-N	[NH2] + OCc1ccc2n[c][nH]c2c1	4.844
O-H	Nc1nc2ccc(C[O])cc2[nH]1 + [H]	4.547
C-C	Nc1nc2cc[c]cc2[nH]1 + [CH2]O	4.330
N-H	NC1=Nc2ccc(CO)cc2[N]1 + [H]	3.784
N-H	[NH]c1nc2ccc(CO)cc2[nH]1 + [H]	3.769
C-H	Nc1nc2ccc([CH]O)cc2[nH]1 + [H]	3.616
C-O	[CH2]c1ccc2nc(N)[nH]c2c1 + [OH]	3.518

## CN=C(COC)OC

bond	radicals formed	enthalpy of homolysis (eV)
C-H	[CH2]OC(COC)=NC + [H]	4.282
C-H	[CH2]OCC(=NC)OC + [H]	4.200
C-O	CN=[C]COC + C[O]	4.108
C-H	[CH2]N=C(COC)OC + [H]	3.867
C-H	CN=C([CH]OC)OC + [H]	3.834
C-C	CN=[C]OC + [CH2]OC	3.813
C-O	CN=C(C[O])OC + [CH3]	3.649
C-N	[CH3] + COCC(=[N])OC	3.436
C-O	[CH2]C(=NC)OC + C[O]	3.312
C-O	CN=C([O])COC + [CH3]	3.111

## CC#CC(Cc1ccc(F)cc1)OC(C)=O

bond	radicals formed	enthalpy of homolysis (eV)
C-C	[CH3] + [C]#CC(Cc1ccc(F)cc1)OC(C)=O	5.492
C-F	CC#CC(Cc1cc[c]cc1)OC(C)=O + [F]	5.491
C-C	[C]#CC + CC(=O)O[CH]Cc1ccc(F)cc1	5.273
C-H	CC#CC(Cc1c[c]c(F)cc1)OC(C)=O + [H]	4.989
C-H	CC#CC(Cc1[c]cc(F)cc1)OC(C)=O + [H]	4.909
C-C	[CH2]C(C#CC)OC(C)=O + Fc1cc[c]cc1	4.590
C-O	CC#CC([O])Cc1ccc(F)cc1 + C[C]=O	4.391
C-H	[CH2]C(=O)OC(C#CC)Cc1ccc(F)cc1 + [H]	4.272
C-C	CC#CC(Cc1ccc(F)cc1)O[C]=O + [CH3]	4.090
C-H	[CH2]C#CC(Cc1ccc(F)cc1)OC(C)=O + [H]	3.963
C-H	CC#CC([CH]c1ccc(F)cc1)OC(C)=O + [H]	3.915
C-H	CC#C[C](Cc1ccc(F)cc1)OC(C)=O + [H]	3.852
C-O	CC#C[CH]Cc1ccc(F)cc1 + CC([O])=O	3.346
C-C	CC#C[CH]OC(C)=O + [CH2]c1ccc(F)cc1	2.914

## CC(C)C(=O)OO

bond	radicals formed	enthalpy of homolysis (eV)
C-H	[CH2]C(C)C(=O)OO + [H]	4.453
O-H	CC(C)C(=O)O[O] + [H]	4.219
C-H	C[C](C)C(=O)OO + [H]	3.915
C-C	[CH3] + C[CH]C(=O)OO	3.593
C-O	CC(C)[C]=O + [O]O	3.591
O-O	CC(C)C([O])=O + [OH]	1.995

## O=C(NCS)NCCc1ccccc1

bond	radicals formed	enthalpy of homolysis (eV)
C-H	O=C(NCS)NCCc1cc[c]cc1 + [H]	4.898
C-H	O=C(NCS)NCCc1[c]cccc1 + [H]	4.868
C-H	O=C(NCS)NCCc1c[c]ccc1 + [H]	4.835
C-C	[CH2]CNC(=O)NCS + [c]1ccccc1	4.512
N-H	O=C([N]CCc1ccccc1)NCS + [H]	4.440
N-H	O=C([N]CS)NCCc1ccccc1 + [H]	4.371
C-N	O=[C]NCS + [NH]CCc1ccccc1	4.188
C-N	O=[C]NCCc1ccccc1 + [NH]CS	4.093
C-H	O=C(N[CH]Cc1ccccc1)NCS + [H]	4.050
C-N	[NH]C(=O)NCS + [CH2]Cc1ccccc1	4.031
C-H	O=C(N[CH]S)NCCc1ccccc1 + [H]	3.995
C-H	O=C(NCS)NC[CH]c1ccccc1 + [H]	3.860
S-H	O=C(NC[S])NCCc1ccccc1 + [H]	3.783
C-N	[NH]C(=O)NCCc1ccccc1 + [CH2]S	3.697
C-C	[CH2]NC(=O)NCS + [CH2]c1ccccc1	3.138
C-S	[CH2]NC(=O)NCCc1ccccc1 + [SH]	2.993

## CN(C)C1COCN1

bond	radicals formed	enthalpy of homolysis (eV)
N-H	CN(C)C1COC[N]1 + [H]	4.108
C-H	CN(C)C1[CH]OCN1 + [H]	4.076
C-H	[CH2]N(C)C1COCN1 + [H]	4.032
C-H	CN(C)C1CO[CH]N1 + [H]	4.010
C-H	CN(C)[C]1COCN1 + [H]	3.989
C-N	[CH3] + C[N]C1COCN1	3.444
C-N	C[N]C + [CH]1COCN1	3.400